## Computed conformers (gas phase, atoms numbered as in the SMILES, hydrogens last, machine-learned potential, ±0.004 eV)

### O[C@@H]1NCCCS1

conformer,shape,ΔE (eV)
1,H8-O1-C2-N3 -43°; O1 on C2 equatorial,0.000
2,H8-O1-C2-N3 55°; O1 on C2 equatorial,0.038
3,H8-O1-C2-N3 173°; O1 on C2 equatorial,0.048
4,H8-O1-C2-N3 147°,0.159
5,H8-O1-C2-N3 159°,0.179

### O[C@@H]1OC[C@@H]2C[C@@H](C(F)F)CC[C@@H]21

conformer,shape,ΔE (eV)
1,H14-O1-C2-O3 -59°; C6-C7-C8-F9 -57°; C4 on C5 equatorial; C8 on C7 axial; C2 on C13 axial,0.000
2,H14-O1-C2-O3 -62°; C6-C7-C8-F9 -177°; C4 on C5 axial; C8 on C7 equatorial; C2 on C13 equatorial,0.010
3,H14-O1-C2-O3 -57°; C6-C7-C8-F9 -63°,0.029
4,H14-O1-C2-O3 -57°; C6-C7-C8-F9 179°,0.029
5,H14-O1-C2-O3 -60°; C6-C7-C8-F9 69°,0.123

### O[C@@H]1OC[C@@H]2C[C@@H](C(F)F)CC[C@H]21

conformer,shape,ΔE (eV)
1,H14-O1-C2-O3 -63°; C6-C7-C8-F9 -55°; C4 on C5 equatorial; C8 on C7 axial; C2 on C13 equatorial,0.000
2,H14-O1-C2-O3 52°; C6-C7-C8-F9 70°; C4 on C5 equatorial; C8 on C7 axial; C2 on C13 equatorial,0.048
3,H14-O1-C2-O3 -61°; C6-C7-C8-F9 63°,0.117
4,H14-O1-C2-O3 53°; C6-C7-C8-F9 -56°,0.180
5,H14-O1-C2-O3 52°; C6-C7-C8-F9 63°,0.180